**Bond strengths (calculated, gas phase, 298.15 K, ±2 kJ/mol)**

C=Cc1ncc(CC)cn1

bond: radicals formed, bond dissociation enthalpy (kJ/mol)
C-C: [CH2]c1cnc(C=C)nc1 + [CH3] (methyl radical), 322
C-H: C=Cc1ncc([CH]C)cn1 + [H] (hydrogen atom), 363
C-H: [CH2]Cc1cnc(C=C)nc1 + [H] (hydrogen atom), 427
C-C: C=Cc1nc[c]cn1 + [CH2]C (ethyl radical), 438
C-H: C=Cc1n[c]c(CC)cn1 + [H] (hydrogen atom), 441
C-H: C=[C]c1ncc(CC)cn1 + [H] (hydrogen atom), 470
C-H: [CH]=Cc1ncc(CC)cn1 + [H] (hydrogen atom), 470
C-C: [CH]=C (vinyl radical) + CCc1cn[c]nc1, 481

c1ccc(OC2ONC3CCCOC32)cc1

C-O: [O]c1ccccc1 (phenoxy radical) + [CH]1ONC2CCCOC12, 295
N-H: c1ccc(OC2O[N]C3CCCOC32)cc1 + [H] (hydrogen atom), 335
C-H: c1ccc(OC2ON[C]3CCCOC32)cc1 + [H] (hydrogen atom), 403
C-H: c1ccc(O[C]2ONC3CCCOC23)cc1 + [H] (hydrogen atom), 409
C-H: [CH]1CCC2NOC(Oc3ccccc3)C2O1 + [H] (hydrogen atom), 412
C-H: c1ccc(OC2ONC3CCCO[C]32)cc1 + [H] (hydrogen atom), 412
C-H: [CH]1CCOC2C1NOC2Oc1ccccc1 + [H] (hydrogen atom), 414
C-H: [CH]1COC2C(C1)NOC2Oc1ccccc1 + [H] (hydrogen atom), 416
C-O: [c]1ccccc1 (phenyl radical) + [O]C1ONC2CCCOC21, 423
C-H: [c]1ccccc1OC1ONC2CCCOC21 + [H] (hydrogen atom), 480
C-H: [c]1ccc(OC2ONC3CCCOC32)cc1 + [H] (hydrogen atom), 485
C-H: [c]1cccc(OC2ONC3CCCOC32)c1 + [H] (hydrogen atom), 490